Calculated positions (Å), relaxed molecules. Atoms in no particular order

atom  x (Å)   y (Å)   z (Å)
H1    2.246   -1.440  1.076
C2    -0.405  -1.574  0.575
C3    0.426   1.836   2.017
Cl4   -3.069  -1.082  -4.090
H5    -1.045  -0.022  -4.604
O6    -0.265  -1.623  -0.865
C7    1.798   1.712   2.188
C8    0.357   -0.422  1.156
H9    3.532   0.468   1.998
C10   2.465   0.541   1.852
C11   -1.080  -0.813  -1.525
H12   -1.462  -1.518  0.823
Cl13  2.696   3.044   2.833
H14   -1.913  0.760   -3.227
C15   1.735   -0.522  1.338
O16   -0.764  -0.903  -2.832
H17   0.005   -2.523  0.905
C18   -1.600  -0.170  -3.688
H19   -0.069  2.757   2.287
C20   -0.289  0.763   1.498
O21   -1.941  -0.117  -1.064
H22   -1.356  0.851   1.344

Bonds of each atom but hydrogen, with their lengths:
C2: O6 1.448, C8 1.498, H12 1.087, H17 1.085
C3: C7 1.388, H19 1.080, C20 1.390
Cl4: C18 1.775
O6: C2 1.448, C11 1.325
C7: C3 1.388, C10 1.389, Cl13 1.731
C8: C2 1.498, C15 1.394, C20 1.392
C10: C7 1.389, H9 1.079, C15 1.388
C11: O6 1.325, O16 1.348, O21 1.199
Cl13: C7 1.731
C15: H1 1.083, C8 1.394, C10 1.388
O16: C11 1.348, C18 1.403
C18: Cl4 1.775, H5 1.081, H14 1.084, O16 1.403
C20: C3 1.390, C8 1.392, H22 1.082
O21: C11 1.199

Double bond: C11=O21
Aromatic bonds: C3:C7, C3:C20, C7:C10, C8:C15, C8:C20, C10:C15

SMILES: O=C(OCCl)OCc1ccc(Cl)cc1

Atoms in the order of the SMILES: O21, C11, O16, C18, Cl4, O6, C2, C8, C15, C10, C7, Cl13, C3, C20

---

atom  x (Å)   y (Å)   z (Å)
C1    0.902   -4.285  -0.062
C2    0.631   -3.159  0.709
H3    0.225   1.187   1.183
H4    0.165   -0.841  1.816
H5    2.037   3.439   -1.116
C6    -0.961  -3.750  -1.482
H7    -2.067  2.075   -0.730
H8    1.736   -4.923  0.194
H9    2.643   4.651   0.017
C10   0.677   3.876   0.514
H11   1.258   -2.925  1.559
C12   -0.679  1.083   0.577
N13   -1.298  -0.031  0.509
C14   1.753   4.285   -0.491
C15   -0.742  -1.132  1.273
H16   1.058   3.090   1.164
H17   -1.049  4.218   -0.786
C18   -1.234  -2.627  -0.709
C19   -1.163  2.243   -0.159
H20   -1.581  -3.973  -2.339
H21   0.316   -5.456  -1.764
H22   -2.055  -1.972  -0.960
H23   0.448   4.730   1.157
C24   -0.579  3.451   -0.179
C25   -0.440  -2.325  0.396
H26   -1.493  -1.423  2.014
H27   1.388   5.077   -1.146
C28   0.106   -4.583  -1.160

Bonds of each atom but hydrogen, with their lengths:
C1: C2 1.391, H8 1.081, C28 1.389
C2: C1 1.391, H11 1.082, C25 1.393
C6: C18 1.390, H20 1.081, C28 1.391
C10: C14 1.528, H16 1.089, H23 1.093, C24 1.496
C12: H3 1.093, N13 1.276, C19 1.457
N13: C12 1.276, C15 1.451
C14: H5 1.089, H9 1.088, C10 1.528, H27 1.091
C15: H4 1.096, N13 1.451, C25 1.511, H26 1.094
C18: C6 1.390, H22 1.080, C25 1.394
C19: H7 1.082, C12 1.457, C24 1.342
C24: C10 1.496, H17 1.085, C19 1.342
C25: C2 1.393, C15 1.511, C18 1.394
C28: C1 1.389, C6 1.391, H21 1.082

Double bonds: C12=N13, C19=C24
Aromatic bonds: C1:C2, C1:C28, C2:C25, C6:C18, C6:C28, C18:C25

SMILES: CC/C=C\C=N\Cc1ccccc1

Atoms in the order of the SMILES: C14, C10, C24, C19, C12, N13, C15, C25, C2, C1, C28, C6, C18

---

atom  x (Å)   y (Å)   z (Å)
O1    1.448   -0.475  2.942
H2    -1.045  -2.000  -0.415
C3    -0.494  -1.161  -0.014
O4    -2.817  -1.262  -4.622
H5    2.599   0.187   4.447
C6    -0.437  0.051   -0.721
H7    -1.826  -1.723  -2.502
H8    1.464   1.821   1.473
C9    0.141   -1.302  1.200
C10   0.858   -0.232  1.750
N11   -2.281  -0.339  -4.017
H12   -1.037  1.248   -2.437
H13   1.569   1.444   3.725
H14   0.100   -2.230  1.751
H15   0.324   2.051   -0.681
C16   0.922   0.980   1.070
H17   3.022   0.874   2.864
C18   -1.074  0.253   -2.014
C19   2.201   0.578   3.518
C20   0.272   1.107   -0.154
O21   -2.215  0.814   -4.421
C22   -1.695  -0.682  -2.737

Bonds of each atom but hydrogen, with their lengths:
O1: C10 1.352, C19 1.417
C3: H2 1.081, C6 1.404, C9 1.377
O4: N11 1.227
C6: C3 1.404, C18 1.455, C20 1.393
C9: C3 1.377, C10 1.401, H14 1.080
C10: O1 1.352, C9 1.401, C16 1.391
N11: O4 1.227, O21 1.224, C22 1.449
C16: H8 1.079, C10 1.391, C20 1.392
C18: C6 1.455, H12 1.082, C22 1.335
C19: O1 1.417, H5 1.084, H13 1.092, H17 1.091
C20: C6 1.393, H15 1.082, C16 1.392
O21: N11 1.224
C22: H7 1.075, N11 1.449, C18 1.335

Double bonds: O4=N11, C18=C22
Aromatic bonds: C3:C6, C3:C9, C6:C20, C9:C10, C10:C16, C16:C20

SMILES: COc1ccc(/C=C/[N+](=O)[O-])cc1

Atoms in the order of the SMILES: C19, O1, C10, C9, C3, C6, C18, C22, N11, O4, O21, C20, C16

---

atom  x (Å)   y (Å)   z (Å)
C1    0.635   -1.342  -0.442
C2    0.247   -2.113  1.822
H3    -1.170  -0.947  2.933
H4    2.100   2.118   -2.072
H5    0.878   -4.025  2.570
C6    -0.902  -0.156  0.962
H7    -1.611  0.648   1.109
C8    -0.654  -1.058  1.988
H9    0.491   2.285   -0.149
O10   -1.833  3.715   -1.432
H11   1.574   -3.061  0.430
H12   -0.163  0.278   -2.325
H13   0.783   2.455   -3.204
C14   -0.255  -0.287  -0.267
H15   -0.352  -3.232  3.556
H16   1.313   -2.667  3.600
N17   -1.775  1.356   -1.423
C18   -0.462  0.709   -1.367
H19   1.135   -1.467  -1.395
C20   0.884   -2.242  0.589
C21   -1.300  2.639   -1.352
C22   0.141   2.137   -1.171
H23   -2.688  0.999   -1.653
C24   1.144   2.627   -2.189
H25   1.307   3.697   -2.069
C26   0.534   -3.064  2.947

Bonds of each atom but hydrogen, with their lengths:
C1: C14 1.391, H19 1.083, C20 1.391
C2: C8 1.397, C20 1.394, C26 1.501
C6: H7 1.082, C8 1.388, C14 1.395
C8: C2 1.397, H3 1.082, C6 1.388
O10: C21 1.203
C14: C1 1.391, C6 1.395, C18 1.498
N17: C18 1.465, C21 1.370, H23 1.007
C18: H12 1.092, C14 1.498, N17 1.465, C22 1.562
C20: C1 1.391, C2 1.394, H11 1.083
C21: O10 1.203, N17 1.370, C22 1.537
C22: H9 1.090, C18 1.562, C21 1.537, C24 1.511
C24: H4 1.089, H13 1.091, C22 1.511, H25 1.089
C26: C2 1.501, H5 1.088, H15 1.088, H16 1.091

Double bond: O10=C21
Aromatic bonds: C1:C14, C1:C20, C2:C8, C2:C20, C6:C8, C6:C14

SMILES: Cc1ccc([C@H]2NC(=O)[C@@H]2C)cc1

Atoms in the order of the SMILES: C26, C2, C8, C6, C14, C18, N17, C21, O10, C22, C24, C1, C20